Conformers (calculated, isolated molecules, atoms numbered as in the SMILES, hydrogens last, ±0.4 kJ/mol)

COC(=O)[C@]1([C@@H](C)c2cocn2)c2cc(O)[nH]c2CC[C@@H]1CCO

{"conformer": "1", "shape": "C1-O2-C3-O4 0°; O2-C3-C5-C6 -71°; C3-C5-C6-C7 -53°; C5-C6-C8-C9 -107°; C14-C15-O16-H35 0°", "delta_e_kj_per_mol": 0.0}
{"conformer": "2", "shape": "C1-O2-C3-O4 0°; O2-C3-C5-C6 -73°; C3-C5-C6-C7 -55°; C5-C6-C8-C9 -110°; C14-C15-O16-H35 -1°", "delta_e_kj_per_mol": 1.0}
{"conformer": "3", "shape": "C1-O2-C3-O4 -6°; O2-C3-C5-C6 -166°; C3-C5-C6-C7 56°; C5-C6-C8-C9 83°; C14-C15-O16-H35 -5°", "delta_e_kj_per_mol": 4.7}
{"conformer": "4", "shape": "C1-O2-C3-O4 1°; O2-C3-C5-C6 -70°; C3-C5-C6-C7 87°; C5-C6-C8-C9 92°; C14-C15-O16-H35 -5°", "delta_e_kj_per_mol": 5.6}
{"conformer": "5", "shape": "C1-O2-C3-O4 -3°; O2-C3-C5-C6 38°; C3-C5-C6-C7 61°; C5-C6-C8-C9 -86°; C14-C15-O16-H35 7°", "delta_e_kj_per_mol": 9.1}

OC[C@H](Br)CCl

{"conformer": "1", "shape": "H7-O1-C2-C3 -65°; O1-C2-C3-Br4 64°; C2-C3-C5-Cl6 -68°", "delta_e_kj_per_mol": 0.0}
{"conformer": "2", "shape": "H7-O1-C2-C3 62°; O1-C2-C3-Br4 -63°; C2-C3-C5-Cl6 -68°", "delta_e_kj_per_mol": 2.5}
{"conformer": "3", "shape": "H7-O1-C2-C3 -63°; O1-C2-C3-Br4 64°; C2-C3-C5-Cl6 -172°", "delta_e_kj_per_mol": 7.2}
{"conformer": "4", "shape": "H7-O1-C2-C3 86°; O1-C2-C3-Br4 72°; C2-C3-C5-Cl6 -57°", "delta_e_kj_per_mol": 8.3}
{"conformer": "5", "shape": "H7-O1-C2-C3 60°; O1-C2-C3-Br4 -62°; C2-C3-C5-Cl6 -172°", "delta_e_kj_per_mol": 9.1}

12
OC[C@H](Br)CCl conformer 1, 0.0 kJ/mol
O 1.25 1.12 0.81
C -0.14 0.98 0.67
C -0.55 -0.39 0.14
Br -0.01 -1.75 1.46
C 0.11 -0.77 -1.17
Cl -0.51 0.29 -2.46
H 1.54 0.51 1.49
H -0.67 1.17 1.61
H -0.46 1.72 -0.06
H -1.63 -0.47 0.08
H 1.18 -0.62 -1.11
H -0.12 -1.79 -1.45

12
OC[C@H](Br)CCl conformer 2, 2.5 kJ/mol
O -1.96 0.99 -0.55
C -0.62 0.91 -0.14
C -0.08 -0.50 -0.15
Br -1.09 -1.56 1.15
C 1.37 -0.61 0.24
Cl 2.40 0.15 -1.01
H -2.49 0.48 0.07
H -0.04 1.50 -0.86
H -0.47 1.35 0.86
H -0.27 -0.98 -1.11
H 1.57 -0.09 1.18
H 1.69 -1.64 0.32

12
OC[C@H](Br)CCl conformer 3, 7.2 kJ/mol
O -1.58 -1.05 0.02
C -0.91 -0.11 0.82
C 0.20 0.61 0.09
Br -0.58 1.66 -1.36
C 1.23 -0.35 -0.46
Cl 2.66 0.49 -1.11
H -2.00 -0.57 -0.70
H -0.47 -0.67 1.65
H -1.60 0.63 1.24
H 0.67 1.34 0.74
H 1.58 -1.00 0.34
H 0.81 -0.96 -1.25

12
OC[C@H](Br)CCl conformer 4, 8.3 kJ/mol
O 1.36 -1.24 0.06
C 1.19 0.16 0.19
C -0.25 0.55 0.50
Br -0.73 0.04 2.32
C -1.27 -0.12 -0.40
Cl -0.92 0.25 -2.12
H 1.16 -1.48 -0.85
H 1.50 0.68 -0.71
H 1.83 0.48 1.01
H -0.35 1.63 0.46
H -1.23 -1.20 -0.28
H -2.27 0.24 -0.19